# Computed conformers (isolated molecules, atoms numbered as in the SMILES, hydrogens last, ±0.1 kcal/mol)

## CN(C)c1ccnc2ncc(CC(C)(C)C)nc12

conformer,shape,energy above the lowest (kcal/mol)
1,C1-N2-C4-C5 -6°; C10-C11-C12-C13 -89°; C11-C12-C13-C14 60°,0.00
2,C1-N2-C4-C5 -7°; C10-C11-C12-C13 -89°; C11-C12-C13-C14 62°,0.45
3,C1-N2-C4-C5 -116°; C10-C11-C12-C13 -91°; C11-C12-C13-C14 -61°,4.73

## CN(C)c1ccncc1NN

conformer,shape,energy above the lowest (kcal/mol)
1,C1-N2-C4-C5 -111°; C8-C9-N10-N11 -24°; C9-N10-N11-H22 -32°,0.00
2,C1-N2-C4-C5 18°; C8-C9-N10-N11 -22°; C9-N10-N11-H22 -88°,1.08
3,C1-N2-C4-C5 123°; C8-C9-N10-N11 119°; C9-N10-N11-H22 -33°,1.65

## CN(C)c1ccnnc1C(=O)Cc1nncs1

conformer,shape,energy above the lowest (kcal/mol)
1,C1-N2-C4-C5 -9°; N8-C9-C10-O11 145°; C9-C10-C12-C13 -56°; C10-C12-C13-N14 -41°,0.00
2,C1-N2-C4-C5 -154°; N8-C9-C10-O11 -142°; C9-C10-C12-C13 127°; C10-C12-C13-N14 -69°,2.30
3,C1-N2-C4-C5 -147°; N8-C9-C10-O11 -156°; C9-C10-C12-C13 176°; C10-C12-C13-N14 106°,3.33